Relaxed molecules: calculated positions (Å); atoms in the order of the SMILES, hydrogens last

29
C13H14N2
N 1.14 6.49 1.48
C 0.77 5.41 1.30
C 0.31 4.07 1.09
C -1.03 3.82 0.77
C -1.46 2.52 0.56
C -0.58 1.44 0.66
C -1.09 0.09 0.41
C -0.35 -1.02 0.29
C -0.91 -2.35 0.04
C -0.20 -3.58 0.55
C -0.23 -3.32 -0.92
C 1.01 -2.91 -1.65
N 0.65 -2.07 -2.79
C 0.76 1.70 0.99
C 1.20 3.00 1.19
H -1.72 4.65 0.69
H -2.49 2.34 0.32
H -2.16 0.01 0.31
H 0.73 -0.96 0.37
H -2.00 -2.40 0.04
H -0.80 -4.38 0.96
H 0.74 -3.41 1.07
H -0.92 -3.92 -1.50
H 1.71 -2.44 -0.95
H 1.51 -3.80 -2.04
H 1.47 -1.80 -3.31
H 0.21 -1.22 -2.46
H 1.47 0.89 1.09
H 2.24 3.19 1.45

SMILES: N#Cc1ccc(/C=C/[C@@H]2C[C@@H]2CN)cc1

---

32
C15H14O3
C -0.58 0.35 2.33
C -1.19 0.95 1.31
O -1.22 2.33 1.29
C -0.88 2.93 0.10
C -1.20 4.28 -0.01
C -0.87 4.96 -1.17
C -0.22 4.30 -2.22
C 0.09 2.96 -2.09
C -0.22 2.26 -0.93
O -0.55 -0.99 2.59
C -1.34 -1.81 1.77
O -0.93 -1.85 0.44
C 0.21 -2.55 0.14
C 0.43 -2.79 -1.22
C 1.55 -3.50 -1.62
C 2.46 -3.98 -0.68
C 2.23 -3.73 0.67
C 1.11 -3.01 1.09
H -0.06 0.92 3.08
H -1.69 0.44 0.49
H -1.70 4.76 0.81
H -1.11 6.01 -1.26
H 0.04 4.84 -3.12
H 0.60 2.44 -2.89
H 0.05 1.22 -0.83
H -2.36 -1.43 1.75
H -1.29 -2.80 2.22
H -0.29 -2.42 -1.93
H 1.71 -3.69 -2.67
H 3.33 -4.53 -0.99
H 2.93 -4.09 1.41
H 0.98 -2.80 2.14

SMILES: C(=C\Oc1ccccc1)/OCOc1ccccc1

---

16
C5H9NO
C -1.82 2.28 1.01
C -1.51 1.14 1.64
O -0.82 0.09 1.16
C -0.40 0.19 -0.20
C 0.30 -1.06 -0.58
C 1.60 -1.07 -0.92
N 2.31 -2.16 -1.39
H -2.38 3.03 1.55
H -1.54 2.49 -0.01
H -1.80 0.97 2.67
H 0.27 1.06 -0.30
H -1.28 0.37 -0.82
H -0.27 -1.97 -0.59
H 2.16 -0.14 -0.90
H 1.88 -3.05 -1.20
H 3.29 -2.16 -1.15

SMILES: C=COC/C=C/N